Distorted molecules: calculated positions (Å) and forces (eV/Å, ±0.009); atoms in the order of the SMILES, hydrogens last

CSCc1cccc(C(F)(F)F)c1

Energy above the relaxed shape: 1.395 eV

atom  x (Å)   y (Å)   z (Å)   Fx (eV/Å)  Fy (eV/Å)  Fz (eV/Å)
C1    -0.092  -2.301  2.014   0.222      0.714      1.340
S2    1.632   -1.707  2.153   -0.256     -0.813     0.390
C3    1.944   -1.202  0.461   -2.207     2.688      0.405
C4    0.914   0.055   0.081   6.577      -3.902     3.974
C5    1.157   1.207   0.732   0.264      4.174      1.714
C6    0.326   2.327   0.401   -0.173     -1.459     0.243
C7    -0.726  2.148   -0.484  -0.086     -2.034     -2.223
C8    -0.806  0.857   -1.191  -0.777     1.868      0.996
C9    -1.850  0.589   -2.238  -0.604     1.474      0.700
F10   -1.450  0.802   -3.496  0.328      -0.571     0.088
F11   -2.358  -0.633  -2.124  0.150      -0.285     -0.429
F12   -2.870  1.451   -2.059  -0.316     -0.041     -0.023
C13   -0.006  -0.186  -0.792  -3.276     -2.083     -4.680
H14   -0.235  -3.014  1.255   0.206      -1.006     -1.094
H15   -0.690  -1.438  1.763   -0.416     0.136      0.214
H16   -0.430  -2.781  2.965   0.482      0.714      -0.640
H17   1.755   -2.004  -0.226  0.336      -0.357     -0.409
H18   2.951   -0.790  0.486   0.055      -0.344     -0.378
H19   1.948   1.420   1.568   -1.420     -1.025     -1.879
H20   0.421   3.266   0.893   0.239      0.464      0.332
H21   -1.450  2.913   -0.783  0.518      -0.188     0.344
H22   -0.099  -1.215  -1.317  0.156      1.878      1.017

C=C[C@@H]([S@@](C)=O)C(F)(F)F

Energy above the relaxed shape: 0.263 eV

atom  x (Å)   y (Å)   z (Å)   Fx (eV/Å)  Fy (eV/Å)  Fz (eV/Å)
C1    -0.317  2.062   -0.641  -0.024     -0.051     -0.008
C2    0.062   1.190   0.291   -0.031     0.050      0.094
C3    -0.473  -0.199  0.362   -0.169     -0.405     -0.010
S4    0.913   -1.423  0.159   -0.009     -0.081     0.015
C5    1.085   -1.155  -1.607  0.006      0.018      -0.004
O6    2.108   -0.834  0.795   0.012      0.025      0.003
C7    -1.182  -0.482  1.672   -0.817     -1.780     0.394
F8    -0.379  -0.332  2.724   -0.416     -0.387     -0.357
F9    -2.221  0.342   1.833   0.221      -0.648     -0.030
F10   -1.706  -1.856  1.706   1.209      3.240      -0.093
H11   0.103   3.055   -0.677  0.018      0.014      0.002
H12   -1.063  1.808   -1.383  0.001      0.007      0.005
H13   0.813   1.445   1.026   0.005      0.004      -0.002
H14   -1.191  -0.401  -0.433  -0.003     -0.004     -0.004
H15   1.950   -1.740  -1.910  -0.008     0.008      0.004
H16   0.194   -1.511  -2.119  -0.003     -0.013     -0.001
H17   1.259   -0.097  -1.794  0.007      0.004      -0.010